# Vibrations, calculated (isolated molecules, harmonic)

## C=C[C@@H](CCO)OC/C=C/SC, C9H16O2S

Harmonic vibrations (cm^-1): 31, 46, 63, 70, 84, 104, 137, 153, 162, 210, 228, 242, 291, 314, 343, 375, 427, 444, 488, 545, 622, 691, 737, 764, 790, 850, 908, 931, 949, 961, 969, 977, 990, 1005, 1020, 1057, 1084, 1100, 1114, 1139, 1166, 1217, 1244, 1262, 1301, 1313, 1320, 1332, 1362, 1365, 1396, 1403, 1407, 1421, 1466, 1471, 1479, 1498, 1508, 1513, 1652, 1692, 3000, 3027, 3036, 3040, 3049, 3081, 3095, 3108, 3140, 3143, 3153, 3155, 3156, 3159, 3235, 3791
Zero-point energy: 625.5 kJ/mol
Entropy at 298.15 K (vibrations below 60 cm^-1 counted as 60): 514.7 J/(mol K)
Rotational constants (GHz): 1.224, 0.462, 0.377

## C=Cc1c(Br)cncc1[Si](C)(C)C, C10H14BrNSi

Harmonic vibrations (cm^-1): 38, 47, 78, 116, 120, 146, 166, 174, 183, 202, 214, 214, 222, 243, 263, 298, 347, 376, 433, 493, 536, 606, 642, 682, 684, 700, 703, 762, 772, 784, 790, 813, 862, 866, 876, 920, 956, 979, 1008, 1054, 1103, 1172, 1224, 1234, 1267, 1286, 1288, 1296, 1318, 1417, 1447, 1458, 1463, 1464, 1469, 1474, 1481, 1484, 1553, 1598, 1683, 3027, 3029, 3030, 3105, 3106, 3108, 3116, 3128, 3132, 3150, 3161, 3182, 3185, 3245
Zero-point energy: 557.8 kJ/mol
Entropy at 298.15 K (vibrations below 60 cm^-1 counted as 60): 527.9 J/(mol K)
Rotational constants (GHz): 0.979, 0.307, 0.257

## CN[C@@H]1C[C@@H]2C[C@@H]2[C@@H]1NC(=O)C/C=C/c1ccccc1NO, C17H23N3O2

Harmonic vibrations (cm^-1): 12, 17, 34, 46, 67, 74, 76, 106, 112, 119, 131, 205, 207, 219, 235, 249, 273, 276, 300, 317, 346, 354, 387, 423, 463, 467, 501, 515, 543, 544, 568, 608, 618, 631, 654, 675, 725, 737, 751, 775, 788, 801, 816, 840, 848, 872, 881, 903, 915, 942, 948, 959, 969, 983, 992, 1005, 1023, 1029, 1048, 1052, 1064, 1066, 1086, 1094, 1099, 1112, 1127, 1135, 1174, 1174, 1186, 1196, 1204, 1213, 1227, 1239, 1255, 1272, 1292, 1298, 1308, 1319, 1326, 1330, 1341, 1354, 1366, 1379, 1387, 1389, 1402, 1461, 1467, 1477, 1481, 1492, 1498, 1504, 1505, 1524, 1525, 1532, 1627, 1656, 1700, 1735, 2956, 2985, 3036, 3051, 3062, 3076, 3096, 3108, 3119, 3126, 3134, 3141, 3176, 3188, 3190, 3204, 3205, 3230, 3231, 3512, 3534, 3567, 3826
Zero-point energy: 1006.8 kJ/mol
Entropy at 298.15 K (vibrations below 60 cm^-1 counted as 60): 635.0 J/(mol K)
Rotational constants (GHz): 0.458, 0.147, 0.130

## C[Si](C)(C)/C=C/C=N\S(C)(=O)=O, C7H15NO2SSi

Harmonic vibrations (cm^-1): 20, 31, 54, 79, 131, 132, 152, 169, 177, 183, 190, 203, 218, 241, 247, 286, 317, 354, 364, 463, 500, 538, 610, 647, 680, 696, 705, 708, 750, 753, 790, 825, 830, 867, 869, 890, 973, 987, 989, 1021, 1123, 1182, 1256, 1290, 1292, 1299, 1344, 1362, 1376, 1387, 1458, 1460, 1461, 1461, 1465, 1470, 1470, 1478, 1611, 1660, 3029, 3029, 3030, 3072, 3094, 3106, 3110, 3112, 3113, 3115, 3117, 3118, 3178, 3190, 3192
Zero-point energy: 563.1 kJ/mol
Entropy at 298.15 K (vibrations below 60 cm^-1 counted as 60): 536.6 J/(mol K)
Rotational constants (GHz): 1.667, 0.287, 0.280